## Torsional profiles (calculated, gas phase, the rest relaxed at each angle, atoms numbered as in the SMILES, hydrogens last, from a machine-learned potential, ±0.4 kJ/mol)

### C=C[C@@H](O)Cl

| C1-C2-C3-O4 angle (degrees) | torsional energy (kJ/mol) |
| --- | --- |
| -150 | 5.4 |
| -120 | 2.8 |
| -90 | 7.4 |
| -60 | 14.4 |
| -30 | 9.4 |
| 0 | 0.4 |
| 30 | 2.7 |
| 60 | 10.1 |
| 90 | 6.6 |
| 120 | 2.7 |
| 150 | 7.5 |
| 180 | 11.9 |

### CC(=O)c1ccon1

| C1-C2-C4-C5 angle (degrees) | torsional energy (kJ/mol) |
| --- | --- |
| -150 | 4.7 |
| -120 | 17.0 |
| -90 | 27.4 |
| -60 | 27.0 |
| -30 | 23.0 |
| 0 | 21.3 |
| 30 | 23.0 |
| 60 | 27.0 |
| 90 | 27.4 |
| 120 | 17.0 |
| 150 | 4.7 |
| 180 | 0.0 |